**Electron affinities of radicals, calculated (isolated molecules, 298.15 K, from a machine-learned potential, ±0.5 kcal/mol)**

radical	anion	electron affinity (kcal/mol)
CN=C(C[O])CS(C)(=O)=O	CN=C(C[O-])CS(C)(=O)=O	67.1
CN=C([CH]S(C)(=O)=O)CO	CN=C([CH-]S(C)(=O)=O)CO	68.2
CN=C(C[O])c1ccco1	CN=C(C[O-])c1ccco1	50.8
[CH2]C(=O)OCC(=NC)C(F)F	[CH2-]C(=O)OCC(=NC)C(F)F	51.5
CN=C([CH]S(C)(=O)=O)C(C)=O	CN=C([CH-]S(C)(=O)=O)C(C)=O	70.3
[CH2]S(=O)(=O)CC(=NC)C(C)=O	[CH2-]S(=O)(=O)CC(=NC)C(C)=O	60.1
[CH2]C(=O)C(CS(C)(=O)=O)=NC	[CH2-]C(=O)C(CS(C)(=O)=O)=NC	58.9
CN=C([CH]S(C)=O)OC	CN=C([CH-]S(C)=O)OC	53.1
[CH2]S(=O)CC(=NC)OC	[CH2-]S(=O)CC(=NC)OC	45.9
CN=C(C[S])OC	CN=C(C[S-])OC	54.5